Bond dissociation enthalpy by substituent, calculated (isolated molecules, 298.15 K, ±0.5 kcal/mol)

substituent: molecule; product; bond dissociation enthalpy (kcal/mol)
tert-butyl: CC(C)C(C)(C)CC(C)(C)C; C[C](CC(C)(C)C)C(C)C + [CH3]; 78.6
bromo: CC(C)C(C)(C)CBr; C[C](CBr)C(C)C + [CH3]; 81.3
methylsulfonyl: CC(C)C(C)(C)CS(C)(=O)=O; C[C](CS(C)(=O)=O)C(C)C + [CH3]; 81.5
isopropyl: CC(C)CC(C)(C)C(C)C; C[C](CC(C)C)C(C)C + [CH3]; 82.5
dimethylamino: CC(C)C(C)(C)CN(C)C; C[C](CN(C)C)C(C)C + [CH3]; 83.1
trifluoromethyl: CC(C)C(C)(C)CC(F)(F)F; C[C](CC(F)(F)F)C(C)C + [CH3]; 83.1
hydroxymethyl: CC(C)C(C)(C)CCO; C[C](CCO)C(C)C + [CH3]; 83.7
chloro: CC(C)C(C)(C)CCl; C[C](CCl)C(C)C + [CH3]; 83.9
nitro: CC(C)C(C)(C)C[N+](=O)[O-]; C[C](C[N+](=O)[O-])C(C)C + [CH3]; 84.1
mercapto: CC(C)C(C)(C)CS; C[C](CS)C(C)C + [CH3]; 84.1
methylthio: CSCC(C)(C)C(C)C; CSC[C](C)C(C)C + [CH3]; 84.2
carbamoyl: CC(C)C(C)(C)CC(N)=O; C[C](CC(N)=O)C(C)C + [CH3]; 84.4
formyl: CC(C)C(C)(C)CC=O; C[C](CC=O)C(C)C + [CH3]; 84.5
aminomethyl: CC(C)C(C)(C)CCN; C[C](CCN)C(C)C + [CH3]; 84.7
carboxy: CC(C)C(C)(C)CC(=O)O; C[C](CC(=O)O)C(C)C + [CH3]; 84.7
acetyl: CC(=O)CC(C)(C)C(C)C; C[C](CC(C)=O)C(C)C + [CH3]; 85.0
methoxycarbonyl: COC(=O)CC(C)(C)C(C)C; COC(=O)C[C](C)C(C)C + [CH3]; 85.0
phenyl: CC(C)C(C)(C)Cc1ccccc1; C[C](Cc1ccccc1)C(C)C + [CH3]; 85.1
ethyl: CCCC(C)(C)C(C)C; CCC[C](C)C(C)C + [CH3]; 85.3
benzyl: CC(C)C(C)(C)CCc1ccccc1; C[C](CCc1ccccc1)C(C)C + [CH3]; 85.3
methyl: CCC(C)(C)C(C)C; CC[C](C)C(C)C + [CH3]; 85.4
cyclopropyl: CC(C)C(C)(C)CC1CC1; C[C](CC1CC1)C(C)C + [CH3]; 85.5
fluoro: CC(C)C(C)(C)CF; C[C](CF)C(C)C + [CH3]; 85.6
H: CC(C)C(C)(C)C; C[C](C)C(C)C + [CH3]; 85.8
vinyl: C=CCC(C)(C)C(C)C; C=CC[C](C)C(C)C + [CH3]; 85.8
amino: CC(C)C(C)(C)CN; C[C](CN)C(C)C + [CH3]; 85.8
hydroxy: CC(C)C(C)(C)CO; C[C](CO)C(C)C + [CH3]; 86.2
acetamido: CC(=O)NCC(C)(C)C(C)C; C[C](CNC(C)=O)C(C)C + [CH3]; 86.3
acetoxy: CC(=O)OCC(C)(C)C(C)C; C[C](COC(C)=O)C(C)C + [CH3]; 86.4
methoxy: COCC(C)(C)C(C)C; COC[C](C)C(C)C + [CH3]; 86.7
ethynyl: C#CCC(C)(C)C(C)C; C#CC[C](C)C(C)C + [CH3]; 87.1
cyano: CC(C)C(C)(C)CC#N; C[C](CC#N)C(C)C + [CH3]; 87.2

methoxy: COc1ccc(NC(C)=O)s1; COc1c[c]c(NC(C)=O)s1 + [H]; 115.7
methylthio: CSc1ccc(NC(C)=O)s1; CSc1c[c]c(NC(C)=O)s1 + [H]; 115.7
tert-butyl: CC(=O)Nc1ccc(C(C)(C)C)s1; CC(=O)Nc1[c]cc(C(C)(C)C)s1 + [H]; 115.8
hydroxy: CC(=O)Nc1ccc(O)s1; CC(=O)Nc1[c]cc(O)s1 + [H]; 115.8
cyclopropyl: CC(=O)Nc1ccc(C2CC2)s1; CC(=O)Nc1[c]cc(C2CC2)s1 + [H]; 115.8
isopropyl: CC(=O)Nc1ccc(C(C)C)s1; CC(=O)Nc1[c]cc(C(C)C)s1 + [H]; 115.8
mercapto: CC(=O)Nc1ccc(S)s1; CC(=O)Nc1[c]cc(S)s1 + [H]; 115.9
methyl: CC(=O)Nc1ccc(C)s1; CC(=O)Nc1[c]cc(C)s1 + [H]; 115.9
H: CC(=O)Nc1cccs1 (2-acetamidothiophene); CC(=O)Nc1[c]ccs1 + [H]; 116.0
ethynyl: C#Cc1ccc(NC(C)=O)s1; C#Cc1c[c]c(NC(C)=O)s1 + [H]; 116.3
formyl: CC(=O)Nc1ccc(C=O)s1; CC(=O)Nc1[c]cc(C=O)s1 + [H]; 116.3
carboxy: CC(=O)Nc1ccc(C(=O)O)s1; CC(=O)Nc1[c]cc(C(=O)O)s1 + [H]; 116.5
trifluoromethyl: CC(=O)Nc1ccc(C(F)(F)F)s1; CC(=O)Nc1[c]cc(C(F)(F)F)s1 + [H]; 116.8
cyano: CC(=O)Nc1ccc(C#N)s1; CC(=O)Nc1[c]cc(C#N)s1 + [H]; 116.8

vinyl: C=CCOc1cccc(N(C)C)c1; C=C[CH]Oc1cccc(N(C)C)c1 + [H]; 81.5
formyl: CN(C)c1cccc(OCC=O)c1; CN(C)c1cccc(O[CH]C=O)c1 + [H]; 84.3
phenyl: CN(C)c1cccc(OCc2ccccc2)c1; CN(C)c1cccc(O[CH]c2ccccc2)c1 + [H]; 84.6
ethynyl: C#CCOc1cccc(N(C)C)c1; C#C[CH]Oc1cccc(N(C)C)c1 + [H]; 85.8
acetyl: CC(=O)COc1cccc(N(C)C)c1; CC(=O)[CH]Oc1cccc(N(C)C)c1 + [H]; 86.3
cyano: CN(C)c1cccc(OCC#N)c1; CN(C)c1cccc(O[CH]C#N)c1 + [H]; 88.1
carboxy: CN(C)c1cccc(OCC(=O)O)c1; CN(C)c1cccc(O[CH]C(=O)O)c1 + [H]; 88.2
methoxycarbonyl: COC(=O)COc1cccc(N(C)C)c1; COC(=O)[CH]Oc1cccc(N(C)C)c1 + [H]; 88.9
carbamoyl: CN(C)c1cccc(OCC(N)=O)c1; CN(C)c1cccc(O[CH]C(N)=O)c1 + [H]; 90.5
methylthio: CSCOc1cccc(N(C)C)c1; CS[CH]Oc1cccc(N(C)C)c1 + [H]; 92.8
mercapto: CN(C)c1cccc(OCS)c1; CN(C)c1cccc(O[CH]S)c1 + [H]; 93.3
nitro: CN(C)c1cccc(OC[N+](=O)[O-])c1; CN(C)c1cccc(O[CH][N+](=O)[O-])c1 + [H]; 93.7
cyclopropyl: CN(C)c1cccc(OCC2CC2)c1; CN(C)c1cccc(O[CH]C2CC2)c1 + [H]; 94.3
dimethylamino: CN(C)COc1cccc(N(C)C)c1; CN(C)[CH]Oc1cccc(N(C)C)c1 + [H]; 95.0
amino: CN(C)c1cccc(OCN)c1; CN(C)c1cccc(O[CH]N)c1 + [H]; 95.5
methyl: CCOc1cccc(N(C)C)c1; C[CH]Oc1cccc(N(C)C)c1 + [H]; 96.0
benzyl: CN(C)c1cccc(OCCc2ccccc2)c1; CN(C)c1cccc(O[CH]Cc2ccccc2)c1 + [H]; 96.2
acetamido: CC(=O)NCOc1cccc(N(C)C)c1; CC(=O)N[CH]Oc1cccc(N(C)C)c1 + [H]; 96.3
ethyl: CCCOc1cccc(N(C)C)c1; CC[CH]Oc1cccc(N(C)C)c1 + [H]; 96.3
isopropyl: CC(C)COc1cccc(N(C)C)c1; CC(C)[CH]Oc1cccc(N(C)C)c1 + [H]; 96.4
hydroxy: CN(C)c1cccc(OCO)c1; CN(C)c1cccc(O[CH]O)c1 + [H]; 96.4
methylsulfonyl: CN(C)c1cccc(OCS(C)(=O)=O)c1; CN(C)c1cccc(O[CH]S(C)(=O)=O)c1 + [H]; 96.4
aminomethyl: CN(C)c1cccc(OCCN)c1; CN(C)c1cccc(O[CH]CN)c1 + [H]; 96.5
chloro: CN(C)c1cccc(OCCl)c1; CN(C)c1cccc(O[CH]Cl)c1 + [H]; 96.6
tert-butyl: CN(C)c1cccc(OCC(C)(C)C)c1; CN(C)c1cccc(O[CH]C(C)(C)C)c1 + [H]; 96.9
trifluoromethyl: CN(C)c1cccc(OCC(F)(F)F)c1; CN(C)c1cccc(O[CH]C(F)(F)F)c1 + [H]; 96.9
hydroxymethyl: CN(C)c1cccc(OCCO)c1; CN(C)c1cccc(O[CH]CO)c1 + [H]; 97.0
H: COc1cccc(N(C)C)c1; [CH2]Oc1cccc(N(C)C)c1 + [H]; 97.3
methoxy: COCOc1cccc(N(C)C)c1; CO[CH]Oc1cccc(N(C)C)c1 + [H]; 97.3
bromo: CN(C)c1cccc(OCBr)c1; CN(C)c1cccc(O[CH]Br)c1 + [H]; 98.6
acetoxy: CC(=O)OCOc1cccc(N(C)C)c1; CC(=O)O[CH]Oc1cccc(N(C)C)c1 + [H]; 98.9
fluoro: CN(C)c1cccc(OCF)c1; CN(C)c1cccc(O[CH]F)c1 + [H]; 99.9